## Deprotonation enthalpies (calculated, isolated molecules, 298.15 K, ±0.5 kcal/mol)

### C=C(C)C(C)OC(C)=O

ion formed: atom; deprotonation enthalpy (kcal/mol)
C=C(C)C(C)OC([CH2-])=O: C; 370.3

### C=CCC(C)OC(C)=O

C=CCC(C)OC([CH2-])=O: C; 370.2

### CC(=O)OC(C)B(O)O

CC(=O)OC(C)B([O-])O: O; 353.6

### CC(=O)OC(C)Br

[CH2-]C(=O)OC(C)Br: C; 358.6

### CC(=O)OC(C)C(C)C

[CH2-]C(=O)OC(C)C(C)C: C; 371.5

### CC(=O)OC(C)C(F)F

[CH2-]C(=O)OC(C)C(F)F: C; 363.4

### CC(=O)OC(C)C(N)=O

CC(=O)OC(C)C([NH-])=O: N; 355.0
[CH2-]C(=O)OC(C)C(N)=O: C; 358.7
CC(=O)O[C-](C)C(N)=O: C; 368.5

### CC(=O)OC(C)C1CO1

[CH2-]C(=O)OC(C)C1CO1: C; 367.0